## Calculated bonds broken and formed (isolated molecules, 298.15 K, bond dissociation enthalpies in kJ/mol, machine-learned potential, ±2 kJ/mol)

CC(=S)OCCCO + OO -> CC(=S)OCCO + OCO; broken C-C in CC(=S)OCCCO 372.4, O-O in OO 209.5; formed C-O in CC(=S)OCCO 398.5, C-O in OCO 412.8; ΔH 581.9 - 811.3 = -229.4 kJ/mol